**Bond dissociation enthalpies of CC(C)C(c1ccccc1)C1CCC1, calculated (isolated molecules, 298.15 K, from a machine-learned potential, ±0.03 eV)**

| bond | radicals formed | bond dissociation enthalpy (eV) |
| --- | --- | --- |
| C-H | CC(C)C(c1cc[c]cc1)C1CCC1 + hydrogen atom ([H]) | 4.892 |
| C-H | CC(C)C(c1c[c]ccc1)C1CCC1 + hydrogen atom ([H]) | 4.871 |
| C-H | CC(C)C(c1[c]cccc1)C1CCC1 + hydrogen atom ([H]) | 4.835 |
| C-H | [CH2]C(C)C(c1ccccc1)C1CCC1 + hydrogen atom ([H]) | 4.416 |
| C-C | CC(C)[CH]C1CCC1 + phenyl radical ([c]1ccccc1) | 4.386 |
| C-H | CC(C)C(c1ccccc1)C1[CH]CC1 + hydrogen atom ([H]) | 4.355 |
| C-H | CC(C)C(c1ccccc1)C1C[CH]C1 + hydrogen atom ([H]) | 4.336 |
| C-H | CC(C)C([C]1CCC1)c1ccccc1 + hydrogen atom ([H]) | 4.223 |
| C-H | C[C](C)C(c1ccccc1)C1CCC1 + hydrogen atom ([H]) | 4.178 |
| C-H | CC(C)[C](c1ccccc1)C1CCC1 + hydrogen atom ([H]) | 3.982 |
| C-C | methyl radical ([CH3]) + C[CH]C(c1ccccc1)C1CCC1 | 3.790 |
| C-C | CC(C)[CH]c1ccccc1 + [CH]1CCC1 | 3.373 |
| C-C | isopropyl radical (C[CH]C) + [CH](c1ccccc1)C1CCC1 | 3.227 |